Distorted molecules: calculated positions (Å) and forces (eV/Å, ±0.009); atoms in the order of the SMILES, hydrogens last

CN(C)CSCCCl

Energy above the relaxed shape: 8.27 eV

atom x y z Fx Fy Fz
C1 -1.06 1.30 -1.32 4.71 -13.45 -0.30
N2 -1.11 0.28 -0.11 5.75 0.33 -4.65
C3 -2.37 0.27 0.44 17.32 9.49 22.22
C4 -0.65 -1.09 -0.70 -0.27 1.83 2.98
S5 1.13 -1.09 -1.28 -0.36 -0.88 2.25
C6 2.02 -1.19 0.59 0.76 3.36 -4.37
C7 2.15 0.39 0.71 -3.11 -4.04 5.29
Cl8 3.24 0.54 2.36 -1.18 0.24 -0.92
H9 -0.91 2.10 -0.98 0.04 12.99 4.93
H10 0.05 1.18 -1.66 -1.83 -0.42 -0.08
H11 -1.65 0.92 -2.02 -3.05 -0.33 -3.25
H12 -2.14 -0.26 1.43 -1.63 -0.30 -1.45
H13 -2.83 -0.03 -0.13 -17.95 -9.75 -18.14
H14 -2.27 1.27 0.87 -2.24 0.40 -0.58
H15 -1.25 -1.31 -1.58 -0.10 -0.60 0.02
H16 -0.85 -1.71 0.27 0.59 0.13 -2.31
H17 1.30 -1.72 1.10 -1.39 -0.45 1.52
H18 2.97 -1.74 0.49 -0.39 0.52 -0.04
H19 1.16 0.93 0.77 1.13 -0.85 0.44
H20 2.79 0.87 0.15 3.19 1.78 -3.54

C=C(/C=C\CO)c1ccco1

Energy above the relaxed shape: 1.59 eV

atom x y z Fx Fy Fz
C1 1.11 1.24 -0.87 3.19 3.11 -4.64
C2 0.56 0.56 0.04 -0.99 -4.22 2.68
C3 -0.68 0.90 0.64 -3.29 2.82 2.50
C4 -1.76 1.54 0.02 0.15 -3.11 2.72
C5 -2.07 1.51 -1.42 1.08 -0.69 -0.44
O6 -3.37 1.02 -1.76 1.02 -1.31 1.02
C7 1.09 -0.76 0.48 -0.28 3.42 -0.39
C8 0.61 -1.60 1.39 5.04 -1.90 -2.01
C9 1.64 -2.62 1.47 -2.07 0.24 0.93
C10 2.59 -2.25 0.63 4.74 -1.18 -0.86
O11 2.33 -1.05 0.08 0.11 -0.55 -0.85
H12 0.69 2.19 -1.23 0.23 -0.48 0.40
H13 2.06 0.94 -1.38 -1.04 0.17 0.62
H14 -0.75 0.93 1.82 0.33 -0.37 -2.51
H15 -2.62 1.68 0.71 0.71 0.42 -0.71
H16 -1.23 0.96 -1.93 -1.04 0.63 0.17
H17 -2.01 2.55 -1.64 -0.32 1.06 -1.35
H18 -3.35 0.08 -1.44 -0.31 1.44 -0.58
H19 -0.26 -1.55 1.81 -4.71 0.12 2.44
H20 1.62 -3.47 2.10 0.12 -0.73 0.29
H21 3.65 -2.71 0.38 -2.66 1.11 0.55

COCC(=N)CCC(C)=O

Energy above the relaxed shape: 1.16 eV

atom x y z Fx Fy Fz
C1 1.84 -1.00 -2.64 -0.79 2.20 1.47
O2 0.40 -1.06 -2.81 1.15 -0.50 0.42
C3 -0.22 -1.50 -1.62 0.50 -2.12 -0.61
C4 -0.55 -0.40 -0.67 -0.01 -2.71 2.00
N5 -0.43 0.79 -0.93 0.90 2.86 -1.30
C6 -0.98 -0.88 0.74 -1.24 0.61 -2.86
C7 -1.25 0.27 1.63 3.15 0.41 2.07
C8 0.15 1.01 2.03 -0.11 -5.93 -1.01
C9 0.07 2.36 2.36 -3.53 4.73 -1.37
O10 1.16 0.30 2.13 -1.53 1.53 -0.22
H11 2.19 -0.48 -3.51 0.39 -0.14 -0.57
H12 2.36 -1.96 -2.48 -0.53 0.14 -0.07
H13 2.05 -0.26 -1.77 -0.04 -1.49 -1.08
H14 -1.12 -2.04 -1.94 0.04 0.37 0.28
H15 0.42 -2.31 -1.14 -0.64 1.08 -0.27
H16 0.00 0.87 -1.88 -0.66 0.15 0.55
H17 -0.24 -1.56 1.06 0.97 -0.59 0.81
H18 -1.88 -1.46 0.55 -0.26 -0.23 0.28
H19 -1.67 -0.07 2.57 -0.04 -0.08 0.32
H20 -1.88 1.01 1.26 -1.24 1.10 -1.08
H21 -0.21 3.04 1.43 0.46 -1.71 1.34
H22 0.92 2.79 2.72 2.10 0.70 1.22
H23 -0.83 2.58 3.01 0.96 -0.39 -0.32

C=CC[C@@H]1C[C@@H]1OC(F)(F)F

Energy above the relaxed shape: 3.59 eV

atom x y z Fx Fy Fz
C1 -2.02 0.04 2.69 -0.39 -1.28 2.04
C2 -1.35 -0.28 1.65 0.45 4.32 -3.19
C3 -1.20 0.77 0.45 5.11 -8.66 -1.85
C4 0.43 1.13 0.17 -5.51 -1.95 6.32
C5 0.87 1.33 -1.11 3.03 2.16 -2.13
C6 1.29 0.04 -0.36 -11.31 2.99 -4.71
O7 0.62 -1.10 -0.88 1.20 -0.26 1.90
C8 1.29 -1.67 -1.84 -0.71 -3.17 -4.59
F9 1.19 -1.00 -3.00 0.32 0.78 0.30
F10 0.60 -2.86 -2.18 1.28 1.34 1.43
F11 2.63 -1.99 -1.79 -1.83 0.66 1.35
H12 -2.05 -0.63 3.51 -0.28 -0.49 0.80
H13 -2.53 0.90 2.76 -1.73 2.89 0.41
H14 -0.88 -1.16 1.76 2.05 -2.96 -0.91
H15 -1.65 1.61 0.63 -2.89 4.18 0.60
H16 -1.51 0.05 -0.43 0.11 2.36 1.16
H17 0.65 1.65 1.15 0.76 -0.26 -1.51
H18 0.16 1.35 -1.91 -0.06 -0.47 -0.38
H19 1.63 2.14 -1.16 -0.28 -0.79 -0.58
H20 2.13 -0.02 -0.07 10.67 -1.39 3.54

CC(=O)CN[C@@H](C(=O)O)C(C)(C)C

Energy above the relaxed shape: 6.16 eV

atom x y z Fx Fy Fz
C1 -2.13 2.24 2.49 -5.17 -1.64 0.08
C2 -1.98 0.99 1.55 5.48 5.41 6.22
O3 -2.56 0.74 0.60 -3.43 -1.85 -4.55
C4 -0.68 0.43 2.06 -4.57 -8.26 -4.60
N5 -0.29 -0.73 0.94 15.18 8.60 7.60
C6 0.47 0.11 -0.08 -0.52 -1.68 -0.47
C7 1.84 0.36 0.36 6.19 6.12 -0.02
O8 2.64 1.36 -0.02 -4.55 -4.60 0.81
O9 2.41 -0.39 1.30 -1.66 -0.81 -0.02
C10 0.56 -0.66 -1.42 0.00 -1.86 0.64
C11 1.14 0.11 -2.52 4.25 1.46 1.70
C12 1.54 -1.98 -1.33 -13.16 -0.70 2.87
C13 -0.93 -1.00 -1.79 3.60 -2.63 0.53
H14 -2.19 1.96 3.56 0.14 0.00 -0.66
H15 -1.50 3.03 2.39 2.54 1.45 -0.68
H16 -3.11 2.71 2.21 0.30 -0.36 0.48
H17 0.09 0.99 2.27 3.88 3.37 0.89
H18 -0.99 -0.19 2.86 0.08 -0.30 1.40
H19 -1.00 -0.99 0.60 -13.34 -4.78 -6.23
H20 0.00 1.07 -0.28 -0.09 0.02 0.01
H21 1.64 -0.92 1.61 0.36 -0.56 0.17
H22 2.26 0.41 -2.29 -2.14 -0.50 -0.07
H23 1.29 -0.49 -3.36 -0.66 -0.58 -1.77
H24 0.65 1.02 -2.57 -1.03 1.67 -1.20
H25 0.98 -2.55 -0.40 1.70 0.82 -2.08
H26 2.39 -1.78 -1.06 9.12 2.17 2.25
H27 1.34 -2.57 -2.14 0.10 -1.42 -2.32
H28 -1.61 -0.26 -1.83 -1.79 2.88 0.21
H29 -1.27 -1.78 -1.15 -0.49 -0.62 0.40
H30 -0.82 -1.40 -2.75 -0.31 -0.85 -1.58

N#CCCNC(=O)[C@@H](N)CN

Energy above the relaxed shape: 11.61 eV

atom x y z Fx Fy Fz
N1 0.10 -2.23 -1.82 9.16 5.51 2.61
C2 1.21 -1.56 -1.53 -15.04 -9.22 -3.53
C3 2.29 -0.83 -1.48 8.00 0.92 2.27
C4 2.53 -0.26 -0.06 -3.86 -1.69 0.63
N5 1.32 0.47 0.26 -0.47 1.01 -0.11
C6 0.36 -0.01 0.98 -2.58 -4.09 7.60
O7 0.34 -1.21 1.86 0.81 5.99 -5.25
C8 -0.90 0.94 1.30 2.09 -1.19 -8.65
N9 -0.99 2.07 0.13 3.62 -7.79 -0.99
C10 -2.08 0.14 1.07 -4.33 -2.15 -6.88
N11 -2.39 -0.31 -0.53 35.77 18.89 5.18
H12 3.19 -1.51 -1.62 -0.67 0.05 0.09
H13 2.47 -0.23 -2.31 -0.34 1.82 -1.05
H14 2.42 -1.05 0.76 0.91 0.41 -1.31
H15 3.32 0.37 0.10 2.20 1.13 -0.07
H16 1.06 1.38 -0.14 0.17 -0.13 -0.13
H17 -1.28 0.96 2.22 0.92 2.49 4.82
H18 -1.22 2.81 0.55 -2.38 7.45 3.39
H19 -1.49 1.83 -0.74 -0.12 -0.48 1.46
H20 -2.22 -0.80 1.46 0.50 -1.83 2.06
H21 -3.01 0.68 1.12 -0.23 0.83 1.02
H22 -3.00 -0.65 -0.60 -34.64 -18.25 -3.00
H23 -1.71 -1.04 -0.73 0.51 0.33 -0.14

C=C[C@@H](C=O)S/C=C\S

Energy above the relaxed shape: 9.59 eV

atom x y z Fx Fy Fz
C1 0.04 -2.53 -0.72 -10.54 7.94 3.10
C2 0.05 -1.43 0.12 -10.57 -6.46 -3.58
C3 -1.09 -0.41 0.48 -0.19 -13.00 -8.01
C4 -1.19 -0.04 1.69 2.22 0.99 16.17
O5 -0.27 -0.14 2.68 -2.86 0.48 -4.80
S6 -1.04 0.98 -0.25 -2.56 7.80 -7.62
C7 0.43 1.69 -0.19 3.97 0.86 8.73
C8 1.67 2.06 -0.54 -1.93 -0.12 -4.52
S9 1.63 2.19 -2.41 -0.95 -1.80 0.07
H10 -1.09 -2.66 -0.99 2.26 -0.97 -0.05
H11 0.71 -3.16 -0.80 6.37 -5.55 -1.37
H12 0.78 -0.97 0.22 12.74 6.53 2.79
H13 -2.06 -0.98 -0.05 1.86 1.67 1.80
H14 -2.08 0.35 2.14 -0.85 0.48 -0.60
H15 0.56 1.84 1.33 0.00 -0.47 -3.13
H16 2.64 2.41 -0.17 -0.96 -0.20 0.77
H17 0.52 1.21 -2.56 1.97 1.82 0.25

CC(=O)N[C@@H]1C=CCC1

Energy above the relaxed shape: 0.26 eV

atom x y z Fx Fy Fz
C1 -1.81 2.13 -1.58 1.37 -1.20 -1.07
C2 -0.62 1.14 -1.52 1.13 2.75 -2.72
O3 0.36 1.30 -2.28 -1.53 -0.37 1.20
N4 -0.67 0.21 -0.61 -0.24 -2.13 1.66
C5 0.43 -0.75 -0.40 -0.75 0.38 -0.09
C6 -0.09 -1.92 0.40 0.59 0.33 0.60
C7 0.33 -1.83 1.67 -0.74 -0.39 -0.37
C8 1.17 -0.63 1.95 0.83 0.32 -0.34
C9 1.49 -0.14 0.53 1.63 -1.34 -0.69
H10 -1.49 3.07 -1.18 0.12 0.63 0.29
H11 -2.65 1.75 -1.08 -1.04 -0.28 0.78
H12 -2.06 2.25 -2.63 0.07 0.15 0.03
H13 -1.46 0.14 0.02 0.22 0.10 -0.29
H14 0.82 -1.02 -1.38 -0.01 0.19 0.13
H15 -0.72 -2.69 -0.02 0.02 0.02 0.01
H16 0.06 -2.55 2.43 -0.04 -0.16 0.23
H17 2.10 -0.87 2.48 -0.32 0.00 -0.02
H18 0.66 0.14 2.53 -0.21 -0.16 0.10
H19 1.60 0.91 0.40 -0.16 0.76 -0.02
H20 2.48 -0.58 0.18 -0.95 0.39 0.57